**Bond dissociation enthalpies, computed (gas phase, 298.15 K, ±0.5 kcal/mol)**

CCNC(=O)NC[N+](=O)[O-]:

{"bond": "C-C", "radicals_formed": "[CH3] + [CH2]NC(=O)NC[N+](=O)[O-]", "bond_dissociation_enthalpy_kcal_per_mol": 84.8}
{"bond": "C-N", "radicals_formed": "[CH2]C + [NH]C(=O)NC[N+](=O)[O-]", "bond_dissociation_enthalpy_kcal_per_mol": 93.3}
{"bond": "C-N", "radicals_formed": "CC[NH] + O=[C]NC[N+](=O)[O-]", "bond_dissociation_enthalpy_kcal_per_mol": 98.2}
{"bond": "C-N", "radicals_formed": "CCN[C]=O + [NH]C[N+](=O)[O-]", "bond_dissociation_enthalpy_kcal_per_mol": 94.8}
{"bond": "C-N", "radicals_formed": "CCNC([NH])=O + [CH2][N+](=O)[O-]", "bond_dissociation_enthalpy_kcal_per_mol": 92.8}
{"bond": "C-H", "radicals_formed": "[CH2]CNC(=O)NC[N+](=O)[O-] + [H]", "bond_dissociation_enthalpy_kcal_per_mol": 102.4}
{"bond": "C-H", "radicals_formed": "C[CH]NC(=O)NC[N+](=O)[O-] + [H]", "bond_dissociation_enthalpy_kcal_per_mol": 93.6}
{"bond": "N-H", "radicals_formed": "CC[N]C(=O)NC[N+](=O)[O-] + [H]", "bond_dissociation_enthalpy_kcal_per_mol": 104.2}
{"bond": "N-H", "radicals_formed": "CCNC(=O)[N]C[N+](=O)[O-] + [H]", "bond_dissociation_enthalpy_kcal_per_mol": 106.7}
{"bond": "C-H", "radicals_formed": "CCNC(=O)N[CH][N+](=O)[O-] + [H]", "bond_dissociation_enthalpy_kcal_per_mol": 87.2}
{"bond": "C-N", "radicals_formed": "[CH2]NC(=O)NCC + O=[N+][O-]", "bond_dissociation_enthalpy_kcal_per_mol": 57.1}

CN(C)CNC(=O)NCBr:

{"bond": "C-N", "radicals_formed": "[CH3] + C[N]CNC(=O)NCBr", "bond_dissociation_enthalpy_kcal_per_mol": 82.3}
{"bond": "C-N", "radicals_formed": "C[N]C + [CH2]NC(=O)NCBr", "bond_dissociation_enthalpy_kcal_per_mol": 79.1}
{"bond": "C-N", "radicals_formed": "[CH2]N(C)C + [NH]C(=O)NCBr", "bond_dissociation_enthalpy_kcal_per_mol": 89.2}
{"bond": "C-N", "radicals_formed": "CN(C)C[NH] + O=[C]NCBr", "bond_dissociation_enthalpy_kcal_per_mol": 99.4}
{"bond": "C-N", "radicals_formed": "CN(C)CN[C]=O + [NH]CBr", "bond_dissociation_enthalpy_kcal_per_mol": 96.6}
{"bond": "C-N", "radicals_formed": "CN(C)CNC([NH])=O + [CH2]Br", "bond_dissociation_enthalpy_kcal_per_mol": 93.9}
{"bond": "C-Br", "radicals_formed": "[CH2]NC(=O)NCN(C)C + [Br]", "bond_dissociation_enthalpy_kcal_per_mol": 66.1}
{"bond": "C-H", "radicals_formed": "[CH2]N(C)CNC(=O)NCBr + [H]", "bond_dissociation_enthalpy_kcal_per_mol": 94.6}
{"bond": "C-H", "radicals_formed": "CN(C)[CH]NC(=O)NCBr + [H]", "bond_dissociation_enthalpy_kcal_per_mol": 93.0}
{"bond": "N-H", "radicals_formed": "CN(C)C[N]C(=O)NCBr + [H]", "bond_dissociation_enthalpy_kcal_per_mol": 106.3}
{"bond": "N-H", "radicals_formed": "CN(C)CNC(=O)[N]CBr + [H]", "bond_dissociation_enthalpy_kcal_per_mol": 106.0}
{"bond": "C-H", "radicals_formed": "CN(C)CNC(=O)N[CH]Br + [H]", "bond_dissociation_enthalpy_kcal_per_mol": 96.3}

CN(C)CNC(=O)NCC(C)(C)C:

{"bond": "C-N", "radicals_formed": "[CH3] + C[N]CNC(=O)NCC(C)(C)C", "bond_dissociation_enthalpy_kcal_per_mol": 81.9}
{"bond": "C-N", "radicals_formed": "C[N]C + [CH2]NC(=O)NCC(C)(C)C", "bond_dissociation_enthalpy_kcal_per_mol": 78.3}
{"bond": "C-N", "radicals_formed": "[CH2]N(C)C + CC(C)(C)CNC([NH])=O", "bond_dissociation_enthalpy_kcal_per_mol": 86.9}
{"bond": "C-N", "radicals_formed": "CN(C)C[NH] + CC(C)(C)CN[C]=O", "bond_dissociation_enthalpy_kcal_per_mol": 96.4}
{"bond": "C-N", "radicals_formed": "CN(C)CN[C]=O + CC(C)(C)C[NH]", "bond_dissociation_enthalpy_kcal_per_mol": 95.5}
{"bond": "C-N", "radicals_formed": "CN(C)CNC([NH])=O + [CH2]C(C)(C)C", "bond_dissociation_enthalpy_kcal_per_mol": 94.1}
{"bond": "C-C", "radicals_formed": "[CH2]NC(=O)NCN(C)C + C[C](C)C", "bond_dissociation_enthalpy_kcal_per_mol": 81.9}
{"bond": "C-C", "radicals_formed": "C[C](C)CNC(=O)NCN(C)C + [CH3]", "bond_dissociation_enthalpy_kcal_per_mol": 88.3}
{"bond": "C-H", "radicals_formed": "[CH2]N(C)CNC(=O)NCC(C)(C)C + [H]", "bond_dissociation_enthalpy_kcal_per_mol": 93.7}
{"bond": "C-H", "radicals_formed": "CN(C)[CH]NC(=O)NCC(C)(C)C + [H]", "bond_dissociation_enthalpy_kcal_per_mol": 92.5}
{"bond": "N-H", "radicals_formed": "CN(C)C[N]C(=O)NCC(C)(C)C + [H]", "bond_dissociation_enthalpy_kcal_per_mol": 104.4}
{"bond": "N-H", "radicals_formed": "CN(C)CNC(=O)[N]CC(C)(C)C + [H]", "bond_dissociation_enthalpy_kcal_per_mol": 104.3}
{"bond": "C-H", "radicals_formed": "CN(C)CNC(=O)N[CH]C(C)(C)C + [H]", "bond_dissociation_enthalpy_kcal_per_mol": 94.4}
{"bond": "C-H", "radicals_formed": "[CH2]C(C)(C)CNC(=O)NCN(C)C + [H]", "bond_dissociation_enthalpy_kcal_per_mol": 102.3}

CN(C)CNC(=O)NCC(N)=O:

{"bond": "C-N", "radicals_formed": "[CH3] + C[N]CNC(=O)NCC(N)=O", "bond_dissociation_enthalpy_kcal_per_mol": 82.5}
{"bond": "C-N", "radicals_formed": "C[N]C + [CH2]NC(=O)NCC(N)=O", "bond_dissociation_enthalpy_kcal_per_mol": 78.8}
{"bond": "C-N", "radicals_formed": "[CH2]N(C)C + [NH]C(=O)NCC(N)=O", "bond_dissociation_enthalpy_kcal_per_mol": 88.5}
{"bond": "C-N", "radicals_formed": "CN(C)C[NH] + NC(=O)CN[C]=O", "bond_dissociation_enthalpy_kcal_per_mol": 98.7}
{"bond": "C-N", "radicals_formed": "CN(C)CN[C]=O + [NH]CC(N)=O", "bond_dissociation_enthalpy_kcal_per_mol": 95.9}
{"bond": "C-N", "radicals_formed": "CN(C)CNC([NH])=O + [CH2]C(N)=O", "bond_dissociation_enthalpy_kcal_per_mol": 91.8}
{"bond": "C-C", "radicals_formed": "[CH2]NC(=O)NCN(C)C + N[C]=O", "bond_dissociation_enthalpy_kcal_per_mol": 83.7}
{"bond": "C-N", "radicals_formed": "CN(C)CNC(=O)NC[C]=O + [NH2]", "bond_dissociation_enthalpy_kcal_per_mol": 101.4}
{"bond": "C-H", "radicals_formed": "[CH2]N(C)CNC(=O)NCC(N)=O + [H]", "bond_dissociation_enthalpy_kcal_per_mol": 95.3}
{"bond": "C-H", "radicals_formed": "CN(C)[CH]NC(=O)NCC(N)=O + [H]", "bond_dissociation_enthalpy_kcal_per_mol": 92.7}
{"bond": "N-H", "radicals_formed": "CN(C)C[N]C(=O)NCC(N)=O + [H]", "bond_dissociation_enthalpy_kcal_per_mol": 106.3}
{"bond": "N-H", "radicals_formed": "CN(C)CNC(=O)[N]CC(N)=O + [H]", "bond_dissociation_enthalpy_kcal_per_mol": 105.1}
{"bond": "C-H", "radicals_formed": "CN(C)CNC(=O)N[CH]C(N)=O + [H]", "bond_dissociation_enthalpy_kcal_per_mol": 87.1}
{"bond": "N-H", "radicals_formed": "CN(C)CNC(=O)NCC([NH])=O + [H]", "bond_dissociation_enthalpy_kcal_per_mol": 114.8}

CN(C)CNC(=O)NCC1CC1:

{"bond": "C-N", "radicals_formed": "[CH3] + C[N]CNC(=O)NCC1CC1", "bond_dissociation_enthalpy_kcal_per_mol": 82.0}
{"bond": "C-N", "radicals_formed": "C[N]C + [CH2]NC(=O)NCC1CC1", "bond_dissociation_enthalpy_kcal_per_mol": 78.0}
{"bond": "C-N", "radicals_formed": "[CH2]N(C)C + [NH]C(=O)NCC1CC1", "bond_dissociation_enthalpy_kcal_per_mol": 86.8}
{"bond": "C-N", "radicals_formed": "CN(C)C[NH] + O=[C]NCC1CC1", "bond_dissociation_enthalpy_kcal_per_mol": 96.2}
{"bond": "C-N", "radicals_formed": "CN(C)CN[C]=O + [NH]CC1CC1", "bond_dissociation_enthalpy_kcal_per_mol": 95.4}
{"bond": "C-N", "radicals_formed": "CN(C)CNC([NH])=O + [CH2]C1CC1", "bond_dissociation_enthalpy_kcal_per_mol": 90.1}
{"bond": "C-C", "radicals_formed": "[CH2]NC(=O)NCN(C)C + [CH]1CC1", "bond_dissociation_enthalpy_kcal_per_mol": 92.8}
{"bond": "C-H", "radicals_formed": "[CH2]N(C)CNC(=O)NCC1CC1 + [H]", "bond_dissociation_enthalpy_kcal_per_mol": 93.6}
{"bond": "C-H", "radicals_formed": "CN(C)[CH]NC(=O)NCC1CC1 + [H]", "bond_dissociation_enthalpy_kcal_per_mol": 92.7}
{"bond": "N-H", "radicals_formed": "CN(C)C[N]C(=O)NCC1CC1 + [H]", "bond_dissociation_enthalpy_kcal_per_mol": 104.6}
{"bond": "N-H", "radicals_formed": "CN(C)CNC(=O)[N]CC1CC1 + [H]", "bond_dissociation_enthalpy_kcal_per_mol": 104.5}
{"bond": "C-H", "radicals_formed": "CN(C)CNC(=O)N[CH]C1CC1 + [H]", "bond_dissociation_enthalpy_kcal_per_mol": 94.4}
{"bond": "C-H", "radicals_formed": "CN(C)CNC(=O)NC[C]1CC1 + [H]", "bond_dissociation_enthalpy_kcal_per_mol": 106.5}
{"bond": "C-H", "radicals_formed": "CN(C)CNC(=O)NCC1[CH]C1 + [H]", "bond_dissociation_enthalpy_kcal_per_mol": 108.7}

CN(C)CNC(=O)NCC=O:

{"bond": "C-N", "radicals_formed": "[CH3] + C[N]CNC(=O)NCC=O", "bond_dissociation_enthalpy_kcal_per_mol": 81.1}
{"bond": "C-N", "radicals_formed": "C[N]C + [CH2]NC(=O)NCC=O", "bond_dissociation_enthalpy_kcal_per_mol": 77.4}
{"bond": "C-N", "radicals_formed": "[CH2]N(C)C + [NH]C(=O)NCC=O", "bond_dissociation_enthalpy_kcal_per_mol": 87.2}
{"bond": "C-N", "radicals_formed": "CN(C)C[NH] + O=[C]NCC=O", "bond_dissociation_enthalpy_kcal_per_mol": 96.7}
{"bond": "C-N", "radicals_formed": "CN(C)CN[C]=O + [NH]CC=O", "bond_dissociation_enthalpy_kcal_per_mol": 95.7}
{"bond": "C-N", "radicals_formed": "CN(C)CNC([NH])=O + [CH2]C=O", "bond_dissociation_enthalpy_kcal_per_mol": 85.6}
{"bond": "C-C", "radicals_formed": "[CH2]NC(=O)NCN(C)C + [CH]=O", "bond_dissociation_enthalpy_kcal_per_mol": 77.4}
{"bond": "C-H", "radicals_formed": "[CH2]N(C)CNC(=O)NCC=O + [H]", "bond_dissociation_enthalpy_kcal_per_mol": 93.6}
{"bond": "C-H", "radicals_formed": "CN(C)[CH]NC(=O)NCC=O + [H]", "bond_dissociation_enthalpy_kcal_per_mol": 92.2}
{"bond": "N-H", "radicals_formed": "CN(C)C[N]C(=O)NCC=O + [H]", "bond_dissociation_enthalpy_kcal_per_mol": 105.2}
{"bond": "N-H", "radicals_formed": "CN(C)CNC(=O)[N]CC=O + [H]", "bond_dissociation_enthalpy_kcal_per_mol": 105.9}
{"bond": "C-H", "radicals_formed": "CN(C)CNC(=O)N[CH]C=O + [H]", "bond_dissociation_enthalpy_kcal_per_mol": 77.9}
{"bond": "C-H", "radicals_formed": "CN(C)CNC(=O)NC[C]=O + [H]", "bond_dissociation_enthalpy_kcal_per_mol": 89.5}

CN(C)CNC(=O)NCF:

{"bond": "C-N", "radicals_formed": "[CH3] + C[N]CNC(=O)NCF", "bond_dissociation_enthalpy_kcal_per_mol": 82.0}
{"bond": "C-N", "radicals_formed": "C[N]C + [CH2]NC(=O)NCF", "bond_dissociation_enthalpy_kcal_per_mol": 78.6}
{"bond": "C-N", "radicals_formed": "[CH2]N(C)C + [NH]C(=O)NCF", "bond_dissociation_enthalpy_kcal_per_mol": 88.7}
{"bond": "C-N", "radicals_formed": "CN(C)C[NH] + O=[C]NCF", "bond_dissociation_enthalpy_kcal_per_mol": 98.2}
{"bond": "C-N", "radicals_formed": "CN(C)CN[C]=O + [NH]CF", "bond_dissociation_enthalpy_kcal_per_mol": 95.3}
{"bond": "C-N", "radicals_formed": "CN(C)CNC([NH])=O + [CH2]F", "bond_dissociation_enthalpy_kcal_per_mol": 98.5}
{"bond": "C-F", "radicals_formed": "[CH2]NC(=O)NCN(C)C + [F]", "bond_dissociation_enthalpy_kcal_per_mol": 110.5}
{"bond": "C-H", "radicals_formed": "[CH2]N(C)CNC(=O)NCF + [H]", "bond_dissociation_enthalpy_kcal_per_mol": 93.4}
{"bond": "C-H", "radicals_formed": "CN(C)[CH]NC(=O)NCF + [H]", "bond_dissociation_enthalpy_kcal_per_mol": 93.0}
{"bond": "N-H", "radicals_formed": "CN(C)C[N]C(=O)NCF + [H]", "bond_dissociation_enthalpy_kcal_per_mol": 105.8}
{"bond": "N-H", "radicals_formed": "CN(C)CNC(=O)[N]CF + [H]", "bond_dissociation_enthalpy_kcal_per_mol": 106.2}
{"bond": "C-H", "radicals_formed": "CN(C)CNC(=O)N[CH]F + [H]", "bond_dissociation_enthalpy_kcal_per_mol": 99.4}

CN(C)CNC(=O)NCN(C)C:

{"bond": "C-N", "radicals_formed": "[CH3] + C[N]CNC(=O)NCN(C)C", "bond_dissociation_enthalpy_kcal_per_mol": 83.3}
{"bond": "C-N", "radicals_formed": "C[N]C + [CH2]NC(=O)NCN(C)C", "bond_dissociation_enthalpy_kcal_per_mol": 76.4}
{"bond": "C-N", "radicals_formed": "[CH2]N(C)C + CN(C)CNC([NH])=O", "bond_dissociation_enthalpy_kcal_per_mol": 87.3}
{"bond": "C-N", "radicals_formed": "CN(C)C[NH] + CN(C)CN[C]=O", "bond_dissociation_enthalpy_kcal_per_mol": 96.2}
{"bond": "C-H", "radicals_formed": "[CH2]N(C)CNC(=O)NCN(C)C + [H]", "bond_dissociation_enthalpy_kcal_per_mol": 93.7}
{"bond": "C-H", "radicals_formed": "CN(C)[CH]NC(=O)NCN(C)C + [H]", "bond_dissociation_enthalpy_kcal_per_mol": 92.9}
{"bond": "N-H", "radicals_formed": "CN(C)C[N]C(=O)NCN(C)C + [H]", "bond_dissociation_enthalpy_kcal_per_mol": 105.3}